Vibrations, computed (gas phase, harmonic)

C=C[C@@H](OC(F)(F)F)S/C=C\[C@@H]1CO1, C8H9F3O2S

Harmonic vibrations (cm^-1): 15, 26, 45, 61, 69, 85, 121, 170, 176, 230, 266, 296, 328, 386, 434, 480, 519, 532, 581, 598, 634, 664, 701, 731, 745, 815, 848, 871, 895, 958, 960, 962, 981, 1017, 1038, 1092, 1123, 1134, 1159, 1176, 1196, 1239, 1253, 1271, 1280, 1313, 1323, 1341, 1392, 1430, 1450, 1527, 1668, 1691, 3077, 3109, 3145, 3164, 3169, 3186, 3188, 3206, 3262
Zero-point energy: 4.451 eV
Entropy at 298.15 K (vibrations below 60 cm^-1 counted as 60): 513.7 J/(mol K)
Rotational constants (GHz): 0.941, 0.319, 0.273

C=C[C@@H](CS(C)(=O)=O)N=O, C5H9NO3S

Harmonic vibrations (cm^-1): 30, 62, 89, 108, 152, 205, 220, 245, 302, 319, 349, 386, 464, 472, 516, 634, 675, 738, 816, 849, 853, 955, 968, 977, 990, 1017, 1085, 1142, 1176, 1203, 1247, 1280, 1323, 1349, 1354, 1384, 1447, 1462, 1464, 1468, 1594, 1690, 3064, 3070, 3083, 3130, 3145, 3155, 3168, 3184, 3246
Zero-point energy: 3.924 eV
Entropy at 298.15 K (vibrations below 60 cm^-1 counted as 60): 440.2 J/(mol K)
Rotational constants (GHz): 1.683, 0.840, 0.658